Conformers (computed, gas phase, atoms numbered as in the SMILES, hydrogens last, machine-learned potential, ±0.1 kcal/mol)

C[C@@H](NC(=O)[C@@H]1CC[C@@H]2CO[C@H]2O1)c1cnnc(C(F)(F)F)c1:

| conformer | shape | relative energy (kcal/mol) |
| --- | --- | --- |
| 1 | C1-C2-N3-C4 -170°; C2-N3-C4-O5 11°; N3-C4-C6-C7 159°; C1-C2-C14-C15 118°; N17-C18-C19-F20 -168°; C4 on C6 axial; C10 on C9 equatorial; O11 on C12 equatorial | 0.00 |
| 2 | C1-C2-N3-C4 -169°; C2-N3-C4-O5 7°; N3-C4-C6-C7 159°; C1-C2-C14-C15 106°; N17-C18-C19-F20 55°; C4 on C6 axial; C10 on C9 equatorial; O11 on C12 equatorial | 0.11 |
| 3 | C1-C2-N3-C4 -170°; C2-N3-C4-O5 13°; N3-C4-C6-C7 157°; C1-C2-C14-C15 -55°; N17-C18-C19-F20 173°; C4 on C6 axial; C10 on C9 equatorial; O11 on C12 equatorial | 0.32 |
| 4 | C1-C2-N3-C4 -164°; C2-N3-C4-O5 -3°; N3-C4-C6-C7 118°; C1-C2-C14-C15 -68°; N17-C18-C19-F20 -60° | 2.30 |
| 5 | C1-C2-N3-C4 -152°; C2-N3-C4-O5 2°; N3-C4-C6-C7 116°; C1-C2-C14-C15 -29°; N17-C18-C19-F20 58° | 2.40 |

C[C@@H](NC(=O)[C@@H]1CC[C@H]2CO[C@@H]2O1)c1cnnc(C(F)(F)F)c1:

| conformer | shape | relative energy (kcal/mol) |
| --- | --- | --- |
| 1 | C1-C2-N3-C4 -167°; C2-N3-C4-O5 0°; N3-C4-C6-C7 124°; C1-C2-C14-C15 81°; N17-C18-C19-F20 -180°; C4 on C6 equatorial; C10 on C9 equatorial; O11 on C12 equatorial | 0.00 |
| 2 | C1-C2-N3-C4 -167°; C2-N3-C4-O5 -1°; N3-C4-C6-C7 123°; C1-C2-C14-C15 87°; N17-C18-C19-F20 59°; C4 on C6 equatorial; C10 on C9 equatorial; O11 on C12 equatorial | 0.04 |
| 3 | C1-C2-N3-C4 -161°; C2-N3-C4-O5 1°; N3-C4-C6-C7 120°; C1-C2-C14-C15 -49°; N17-C18-C19-F20 54°; C4 on C6 equatorial; C10 on C9 equatorial; O11 on C12 equatorial | 0.40 |
| 4 | C1-C2-N3-C4 -165°; C2-N3-C4-O5 11°; N3-C4-C6-C7 148°; C1-C2-C14-C15 131°; N17-C18-C19-F20 63° | 0.56 |

C[C@@](NC(=O)[C@@H]1CCCNC1)(c1nnn(CO)n1)c1ncco1:

| conformer | shape | relative energy (kcal/mol) |
| --- | --- | --- |
| 1 | C1-C2-N3-C4 74°; C2-N3-C4-O5 -9°; N3-C4-C6-C7 -111°; C1-C2-C12-N13 -168°; N14-N15-C16-O17 -84°; C4 on C6 equatorial | 0.00 |
| 2 | C1-C2-N3-C4 72°; C2-N3-C4-O5 -7°; N3-C4-C6-C7 5°; C1-C2-C12-N13 -167°; N14-N15-C16-O17 -84°; C4 on C6 equatorial; hydrogen bond N3-H···N20 2.19 Å | 0.67 |
| 3 | C1-C2-N3-C4 71°; C2-N3-C4-O5 -7°; N3-C4-C6-C7 13°; C1-C2-C12-N13 21°; N14-N15-C16-O17 109°; C4 on C6 equatorial; hydrogen bond N3-H···N20 2.18 Å | 0.71 |
| 4 | C1-C2-N3-C4 72°; C2-N3-C4-O5 -10°; N3-C4-C6-C7 15°; C1-C2-C12-N13 22°; N14-N15-C16-O17 -102°; C4 on C6 equatorial; hydrogen bond N3-H···N20 2.18 Å | 0.75 |
| 5 | C1-C2-N3-C4 72°; C2-N3-C4-O5 -8°; N3-C4-C6-C7 14°; C1-C2-C12-N13 22°; N14-N15-C16-O17 87°; C4 on C6 equatorial; hydrogen bond N3-H···N20 2.17 Å | 1.00 |

C[C@@](NC(=O)[C@H]1CCCNC1)(c1nnn(CO)n1)c1ncco1:

| conformer | shape | relative energy (kcal/mol) |
| --- | --- | --- |
| 1 | C1-C2-N3-C4 72°; C2-N3-C4-O5 -8°; N3-C4-C6-C7 134°; C1-C2-C12-N13 20°; N14-N15-C16-O17 84°; C4 on C6 equatorial | 0.00 |
| 2 | C1-C2-N3-C4 -73°; C2-N3-C4-O5 7°; N3-C4-C6-C7 127°; C1-C2-C12-N13 -122°; N14-N15-C16-O17 108°; C4 on C6 equatorial; hydrogen bond N3-H···N13 2.17 Å | 0.87 |
| 3 | C1-C2-N3-C4 -74°; C2-N3-C4-O5 13°; N3-C4-C6-C7 107°; C1-C2-C12-N13 53°; N14-N15-C16-O17 101°; C4 on C6 equatorial | 1.76 |
| 4 | C1-C2-N3-C4 179°; C2-N3-C4-O5 -167°; N3-C4-C6-C7 95°; C1-C2-C12-N13 45°; N14-N15-C16-O17 -104°; C4 on C6 equatorial | 4.36 |
| 5 | C1-C2-N3-C4 75°; C2-N3-C4-O5 174°; N3-C4-C6-C7 117°; C1-C2-C12-N13 180°; N14-N15-C16-O17 88°; C4 on C6 equatorial; hydrogen bond N3-H···N20 2.18 Å | 4.38 |

C[C@@H](NC(=O)Nc1cocc1CCO)Oc1nonc1C(F)(F)F:

| conformer | shape | relative energy (kcal/mol) |
| --- | --- | --- |
| 1 | C1-C2-N3-C4 56°; C2-N3-C4-O5 -20°; N3-C4-N6-C7 172°; C4-N6-C7-C8 -1°; C10-C11-C12-C13 -127°; hydrogen bond N6-H···O14 1.88 Å | 0.00 |
| 2 | C1-C2-N3-C4 -166°; C2-N3-C4-O5 14°; N3-C4-N6-C7 -176°; C4-N6-C7-C8 -1°; C10-C11-C12-C13 99° | 1.98 |
| 3 | C1-C2-N3-C4 56°; C2-N3-C4-O5 -19°; N3-C4-N6-C7 -179°; C4-N6-C7-C8 7°; C10-C11-C12-C13 110°; hydrogen bond N6-H···O14 1.96 Å | 2.06 |
| 4 | C1-C2-N3-C4 46°; C2-N3-C4-O5 -150°; N3-C4-N6-C7 -177°; C4-N6-C7-C8 2°; C10-C11-C12-C13 105° | 2.77 |
| 5 | C1-C2-N3-C4 -170°; C2-N3-C4-O5 14°; N3-C4-N6-C7 -177°; C4-N6-C7-C8 120°; C10-C11-C12-C13 -69° | 2.80 |

C[C@@H](NC(=O)c1c[nH]cn1)N[C@@H]1CC[C@@H](C#N)SC1:

| conformer | shape | relative energy (kcal/mol) |
| --- | --- | --- |
| 1 | C1-C2-N3-C4 69°; C2-N3-C4-O5 -4°; N3-C4-C6-C7 -179°; C1-C2-N11-C12 156°; C2-N11-C12-C13 -170°; N11 on C12 axial; C16 on C15 axial; hydrogen bond N11-H···O5 2.29 Å | 0.00 |
| 2 | C1-C2-N3-C4 180°; C2-N3-C4-O5 7°; N3-C4-C6-C7 175°; C1-C2-N11-C12 -69°; C2-N11-C12-C13 -132°; hydrogen bond N11-H···O5 2.29 Å | 2.50 |
| 3 | C1-C2-N3-C4 73°; C2-N3-C4-O5 -4°; N3-C4-C6-C7 179°; C1-C2-N11-C12 -178°; C2-N11-C12-C13 -66°; hydrogen bond N11-H···O5 2.28 Å | 3.68 |
| 4 | C1-C2-N3-C4 72°; C2-N3-C4-O5 -2°; N3-C4-C6-C7 179°; C1-C2-N11-C12 -176°; C2-N11-C12-C13 -60° | 3.94 |
| 5 | C1-C2-N3-C4 -170°; C2-N3-C4-O5 3°; N3-C4-C6-C7 -180°; C1-C2-N11-C12 -69°; C2-N11-C12-C13 73°; N11 on C12 equatorial; C16 on C15 equatorial | 4.02 |